**Computed geometry (isolated molecules, Å, at the energy minimum)**

46
C16H22N4O2S2
H 2.293 -2.538 -2.452
O 0.310 -4.424 -3.585
C 0.058 -3.234 -4.207
H 1.456 -4.715 -1.894
C 1.854 3.142 1.868
H 2.749 2.607 1.551
H -2.976 0.431 1.873
N 0.200 -1.089 -4.369
H -2.778 2.710 2.033
S 0.684 1.689 -0.134
H -1.442 -5.267 1.202
H 2.864 4.145 3.477
H -2.025 0.321 -0.445
C 0.759 4.272 3.857
H -1.372 0.466 2.549
H -0.648 3.972 1.420
H 0.629 5.214 3.319
C 1.205 -2.535 -2.304
H 0.569 -0.428 0.957
C 0.002 0.017 0.128
C 1.976 3.523 3.340
O -1.631 -4.729 0.430
H -1.455 -3.686 -1.701
H 0.257 -0.113 -4.143
H -1.740 -1.090 0.564
C -0.399 -1.637 -5.468
C 0.690 -4.028 -2.241
H -0.770 -1.030 -6.275
S -0.762 3.310 3.702
C -1.487 -0.033 0.437
C 0.917 -1.750 -1.063
H 1.335 -2.125 -0.123
C 0.632 2.267 1.591
H 0.699 1.373 2.217
N -0.491 -2.959 -5.411
C -0.671 2.995 1.912
C -1.947 2.268 1.480
C 0.473 -2.141 -3.532
C -0.522 -4.140 -1.375
H 1.790 4.046 1.255
C -1.953 0.747 1.666
H -2.122 2.491 0.426
H 0.859 4.503 4.916
H 2.116 2.619 3.938
N 0.235 -0.682 -1.120
N -0.419 -4.756 -0.267
SMILES: O/N=C/[C@H]1Oc2nc[nH]c2[C@H]1/C=N/[C@@H]1CCC[C@H]2SCCC[C@@H]2S1